A distorted molecule, calculated positions (pm) and forces (nN, ±0.014). Atoms in the order of the SMILES, hydrogens last

CC(C)/C=C\C=C/CN:

Energy above the relaxed shape: 1535 zJ

atom x y z Fx Fy Fz
C1 174.8 -188.4 184.9 -14.537 -19.749 -24.912
C2 155.4 -113.7 71.2 9.435 14.447 -2.339
C3 318.7 -42.1 26.5 2.440 -13.378 13.346
C4 100.8 30.2 91.4 -2.333 -5.183 0.014
C5 -5.1 62.6 8.4 9.366 11.601 18.957
C6 -73.2 11.9 -81.4 -5.036 -11.615 -16.308
C7 -177.7 59.7 -152.9 -1.304 -6.959 -7.902
C8 -251.4 178.0 -140.4 -4.088 5.988 1.941
N9 -399.3 157.5 -97.0 10.352 8.379 13.098
H10 202.3 -168.5 259.6 11.016 11.067 29.221
H11 232.3 -287.9 167.8 -1.497 2.173 -0.404
H12 63.0 -223.9 198.2 2.910 -0.106 1.043
H13 134.4 -140.3 -24.3 -2.109 -3.373 -3.244
H14 360.2 -17.2 129.1 -1.427 2.186 -2.201
H15 402.7 -125.5 16.4 -3.119 1.476 -1.251
H16 313.5 12.2 -50.4 -0.333 7.797 -8.734
H17 120.8 85.5 190.2 -0.279 -1.233 -3.150
H18 -42.3 147.8 63.8 -1.305 1.636 -1.337
H19 -17.0 -83.1 -126.0 -3.006 2.385 0.969
H20 -224.6 -11.1 -257.9 2.752 2.789 5.478
H21 -194.5 243.8 -74.6 -1.005 -0.038 1.688
H22 -266.4 253.5 -218.1 0.908 -1.602 -1.791
H23 -383.6 92.2 -17.7 -1.002 1.332 -0.170
H24 -433.9 102.3 -154.2 -6.800 -10.017 -12.009